Conformers (calculated, isolated molecules, atoms numbered as in the SMILES, hydrogens last, ±0.1 kcal/mol):

CC(=O)[C@@H]1C[C@@H](Cl)[C@@H](C(N)=O)C1:

conformer: shape | relative energy (kcal/mol)
- 1: C1-C2-C4-C5 -161°; C6-C8-C9-N10 -94°; C8-C9-N10-H21 169° | 0.00
- 2: C1-C2-C4-C5 -160°; C6-C8-C9-N10 -54°; C8-C9-N10-H21 20° | 1.04
- 3: C1-C2-C4-C5 -74°; C6-C8-C9-N10 135°; C8-C9-N10-H21 180° | 1.19
- 4: C1-C2-C4-C5 -159°; C6-C8-C9-N10 90°; C8-C9-N10-H21 -25° | 1.63

CC(=O)[C@@H]1C[C@@H](Cl)[C@H](C(N)=O)C1:

- 1: C1-C2-C4-C5 -86°; C6-C8-C9-N10 -111°; C8-C9-N10-H21 176°; hydrogen bond N10-H···O3 1.99 Å | 0.00
- 2: C1-C2-C4-C5 173°; C6-C8-C9-N10 70°; C8-C9-N10-H21 -171° | 0.78
- 3: C1-C2-C4-C5 -167°; C6-C8-C9-N10 78°; C8-C9-N10-H21 -169° | 1.73
- 4: C1-C2-C4-C5 -88°; C6-C8-C9-N10 -59°; C8-C9-N10-H21 -12°; hydrogen bond N10-H···O3 2.06 Å | 1.79
- 5: C1-C2-C4-C5 -69°; C6-C8-C9-N10 177°; C8-C9-N10-H21 168° | 2.05

CC(=O)[C@H]1C[C@@H](Cl)[C@H](C(N)=O)C1:

- 1: C1-C2-C4-C5 75°; C6-C8-C9-N10 120°; C8-C9-N10-H21 -13° | 0.00
- 2: C1-C2-C4-C5 155°; C6-C8-C9-N10 101°; C8-C9-N10-H21 -169° | 0.00
- 3: C1-C2-C4-C5 178°; C6-C8-C9-N10 72°; C8-C9-N10-H21 -11° | 0.22
- 4: C1-C2-C4-C5 58°; C6-C8-C9-N10 145°; C8-C9-N10-H21 -5° | 0.57
- 5: C1-C2-C4-C5 55°; C6-C8-C9-N10 155°; C8-C9-N10-H21 176° | 1.41

CC(=O)[C@@H]1C[C@@H](Cl)CS1:

conformer: shape; relative energy (kcal/mol)
- 1: C1-C2-C4-C5 -172°; 0.00
- 2: C1-C2-C4-C5 -173°; 0.79
- 3: C1-C2-C4-C5 78°; 2.35
- 4: C1-C2-C4-C5 48°; 2.59

CC(=O)[C@@H]1C[C@@H](Cl)Cc2onnc21:

- 1: C1-C2-C4-C5 -167°; 0.00
- 2: C1-C2-C4-C5 -161°; 0.39

CC(=O)[C@@H]1C[C@H](Cl)Cc2onnc21:

- 1: C1-C2-C4-C5 138°; 0.00
- 2: C1-C2-C4-C5 -161°; 0.55
- 3: C1-C2-C4-C5 91°; 0.86